Computed proton affinities (isolated molecules, 298.15 K, ±2 kJ/mol):

COC(=O)CC(=O)N(C)C[N+](=O)[O-]

| ion formed | atom | proton affinity (kJ/mol) |
| --- | --- | --- |
| COC(=O)CC(=[OH+])N(C)C[N+](=O)[O-] | O | 895 |

[C-]#[N+]Cc1ccc(N)cc1

| ion formed | atom | proton affinity (kJ/mol) |
| --- | --- | --- |
| [C-]#[N+]Cc1ccc([NH3+])cc1 | N | 858 |

C#CC(Cc1ccccc1)C(=O)NCC=C

| ion formed | atom | proton affinity (kJ/mol) |
| --- | --- | --- |
| C#CC(Cc1ccccc1)C(=[OH+])NCC=C | O | 914 |

O=C=CBr

| ion formed | atom | proton affinity (kJ/mol) |
| --- | --- | --- |
| [OH+]=C=CBr | O | 639 |

COc1ccc(C2COCO2)cc1

| ion formed | atom | proton affinity (kJ/mol) |
| --- | --- | --- |
| COc1ccc(C2COC[OH+]2)cc1 | O | 837 |
| COc1ccc(C2C[OH+]CO2)cc1 | O | 816 |
| C[OH+]c1ccc(C2COCO2)cc1 | O | 789 |

CS(=O)(=O)CCc1cccc(C(F)(F)F)c1

| ion formed | atom | proton affinity (kJ/mol) |
| --- | --- | --- |
| CS(=O)(=[OH+])CCc1cccc(C(F)(F)F)c1 | O | 826 |

COC1(C)COCSC1

| ion formed | atom | proton affinity (kJ/mol) |
| --- | --- | --- |
| C[OH+]C1(C)COCSC1 | O | 866 |
| COC1(C)COC[SH+]C1 | S | 863 |
| COC1(C)C[OH+]CSC1 | O | 840 |

CS(=O)(=O)CC1CCO1

| ion formed | atom | proton affinity (kJ/mol) |
| --- | --- | --- |
| CS(=O)(=O)CC1CC[OH+]1 | O | 863 |
| CS(=O)(=[OH+])CC1CCO1 | O | 854 |

CCc1cccnc1CC#N

| ion formed | atom | proton affinity (kJ/mol) |
| --- | --- | --- |
| CCc1ccc[nH+]c1CC#N | N | 930 |
| CCc1cccnc1CC#[NH+] | N | 826 |

N#Cc1cc(Cc2ccccc2)no1

| ion formed | atom | proton affinity (kJ/mol) |
| --- | --- | --- |
| N#Cc1cc(Cc2ccccc2)[nH+]o1 | N | 842 |
| [NH+]#Cc1cc(Cc2ccccc2)no1 | N | 766 |

Cc1ccc(C#N)c(CSc2ccc(C(F)(F)F)[nH]2)c1NO

| ion formed | atom | proton affinity (kJ/mol) |
| --- | --- | --- |
| Cc1ccc(C#N)c(CSc2ccc(C(F)(F)F)[nH]2)c1[NH2+]O | N | 873 |
| Cc1ccc(C#N)c(C[SH+]c2ccc(C(F)(F)F)[nH]2)c1NO | S | 841 |
| Cc1ccc(C#[NH+])c(CSc2ccc(C(F)(F)F)[nH]2)c1NO | N | 826 |